## Computed bonds broken and formed (isolated molecules, 298.15 K, bond dissociation enthalpies in kcal/mol, ±0.5 kcal/mol)

CCCC(=O)C=CCN(C)C + F -> CN(C)CC=CF + CCCC=O; broken C-C in CCCC(=O)C=CCN(C)C 96.6, F-H in F 136.3; formed C-F in CN(C)CC=CF 124.0, C-H in CCCC=O 89.1; ΔH 232.9 - 213.1 = 19.8 kcal/mol